Calculated bonds broken and formed (gas phase, 298.15 K, bond dissociation enthalpies in kJ/mol, ±2 kJ/mol)

O=C([SiH3])C(=O)S + C → C[SiH3] + O=CC(=O)S
Broken: Si-C in O=C([SiH3])C(=O)S 317, C-H in C 438
Formed: Si-C in C[SiH3] 372, C-H in O=CC(=O)S 384
ΔH = 755 - 756 = -1 kJ/mol

CCc1ccncc1C + BrBr → Br + Cc1cnccc1CCBr
Broken: H-C in CCc1ccncc1C 424, Br-Br in BrBr 192
Formed: H-Br in Br 365, C-Br in Cc1cnccc1CCBr 297
ΔH = 616 - 662 = -46 kJ/mol